## Computed reaction enthalpies from bond strengths (isolated molecules, 298.15 K, bond dissociation enthalpies in kJ/mol, ±2 kJ/mol)

ON=Cc1cnnnc1 + ClCl -> ON=Cc1cnnnc1Cl + Cl; broken C-H in ON=Cc1cnnnc1 449, Cl-Cl in ClCl 242; formed C-Cl in ON=Cc1cnnnc1Cl 379, H-Cl in Cl 431; ΔH 691 - 810 = -119 kJ/mol

NCOCN + CCl -> CC(N)OCN + Cl; broken C-H in NCOCN 398, C-Cl in CCl 350; formed C-C in CC(N)OCN 363, H-Cl in Cl 431; ΔH 748 - 794 = -46 kJ/mol